**Bond strengths (computed, isolated molecules, 298.15 K, from a machine-learned potential, ±0.6 kcal/mol)**

COCNC(=O)c1cccc(C)c1

bond  radicals formed                                 bond dissociation enthalpy (kcal/mol)
C-H   COCNC(=O)c1cc[c]c(C)c1 + hydrogen atom, [H]     112.8
C-H   COCNC(=O)c1c[c]cc(C)c1 + hydrogen atom, [H]     112.8
C-H   COCNC(=O)c1[c]ccc(C)c1 + hydrogen atom, [H]     110.9
C-H   COCNC(=O)c1[c]c(C)ccc1 + hydrogen atom, [H]     110.5
N-H   COC[N]C(=O)c1cccc(C)c1 + hydrogen atom, [H]     107.2
C-C   COCNC(=O)c1c[c]ccc1 + methyl radical, [CH3]     103.6
C-C   COCN[C]=O + Cc1c[c]ccc1                         100.9
C-H   [CH2]OCNC(=O)c1cccc(C)c1 + hydrogen atom, [H]   96.8
C-N   COC[NH] + Cc1cccc([C]=O)c1                      96.5
C-N   [CH2]OC + Cc1cccc(C([NH])=O)c1                  94.6
C-H   CO[CH]NC(=O)c1cccc(C)c1 + hydrogen atom, [H]    94.2
C-H   [CH2]c1cccc(C(=O)NCOC)c1 + hydrogen atom, [H]   89.9
C-O   methyl radical, [CH3] + Cc1cccc(C(=O)NC[O])c1   84.5
C-O   methoxy radical, C[O] + [CH2]NC(=O)c1cccc(C)c1  82.2

COCNC(=O)c1cccc(C2CC2)c1

bond  radicals formed                                     bond dissociation enthalpy (kcal/mol)
C-C   COCNC(=O)c1c[c]ccc1 + [CH]1CC1                      113.3
C-H   COCNC(=O)c1c[c]cc(C2CC2)c1 + hydrogen atom, [H]     112.8
C-H   COCNC(=O)c1cc[c]c(C2CC2)c1 + hydrogen atom, [H]     112.7
C-H   COCNC(=O)c1[c]c(C2CC2)ccc1 + hydrogen atom, [H]     111.1
C-H   COCNC(=O)c1[c]ccc(C2CC2)c1 + hydrogen atom, [H]     111.0
C-H   COCNC(=O)c1cccc(C2[CH]C2)c1 + hydrogen atom, [H]    108.3
N-H   COC[N]C(=O)c1cccc(C2CC2)c1 + hydrogen atom, [H]     107.5
C-C   COCN[C]=O + [c]1cccc(C2CC2)c1                       101.3
C-H   COCNC(=O)c1cccc([C]2CC2)c1 + hydrogen atom, [H]     98.1
C-H   [CH2]OCNC(=O)c1cccc(C2CC2)c1 + hydrogen atom, [H]   96.9
C-N   COC[NH] + O=[C]c1cccc(C2CC2)c1                      96.7
C-N   [CH2]OC + [NH]C(=O)c1cccc(C2CC2)c1                  94.9
C-H   CO[CH]NC(=O)c1cccc(C2CC2)c1 + hydrogen atom, [H]    94.5
C-O   methyl radical, [CH3] + [O]CNC(=O)c1cccc(C2CC2)c1   84.6
C-O   methoxy radical, C[O] + [CH2]NC(=O)c1cccc(C2CC2)c1  82.2

COCNC(=O)c1cccc(C=O)c1

bond  radicals formed                                   bond dissociation enthalpy (kcal/mol)
C-H   COCNC(=O)c1cc[c]c(C=O)c1 + hydrogen atom, [H]     113.6
C-H   COCNC(=O)c1c[c]cc(C=O)c1 + hydrogen atom, [H]     113.3
C-H   COCNC(=O)c1[c]c(C=O)ccc1 + hydrogen atom, [H]     112.8
C-H   COCNC(=O)c1[c]ccc(C=O)c1 + hydrogen atom, [H]     111.1
N-H   COC[N]C(=O)c1cccc(C=O)c1 + hydrogen atom, [H]     108.1
C-C   COCN[C]=O + O=Cc1c[c]ccc1                         101.0
C-C   COCNC(=O)c1c[c]ccc1 + formyl radical, [CH]=O      99.1
C-N   COC[NH] + O=[C]c1cccc(C=O)c1                      97.5
C-H   [CH2]OCNC(=O)c1cccc(C=O)c1 + hydrogen atom, [H]   97.0
C-N   [CH2]OC + [NH]C(=O)c1cccc(C=O)c1                  95.1
C-H   CO[CH]NC(=O)c1cccc(C=O)c1 + hydrogen atom, [H]    94.4
C-H   COCNC(=O)c1cccc([C]=O)c1 + hydrogen atom, [H]     91.3
C-O   methyl radical, [CH3] + [O]CNC(=O)c1cccc(C=O)c1   84.6
C-O   methoxy radical, C[O] + [CH2]NC(=O)c1cccc(C=O)c1  82.0

COCNC(=O)c1cccc(CN)c1

bond  radicals formed                                  bond dissociation enthalpy (kcal/mol)
C-H   COCNC(=O)c1c[c]cc(CN)c1 + hydrogen atom, [H]     112.5
C-H   COCNC(=O)c1cc[c]c(CN)c1 + hydrogen atom, [H]     112.4
C-H   COCNC(=O)c1[c]c(CN)ccc1 + hydrogen atom, [H]     110.9
C-H   COCNC(=O)c1[c]ccc(CN)c1 + hydrogen atom, [H]     110.7
N-H   COC[N]C(=O)c1cccc(CN)c1 + hydrogen atom, [H]     107.6
C-C   COCN[C]=O + NCc1c[c]ccc1                         101.1
N-H   COCNC(=O)c1cccc(C[NH])c1 + hydrogen atom, [H]    99.9
C-H   [CH2]OCNC(=O)c1cccc(CN)c1 + hydrogen atom, [H]   96.8
C-N   COC[NH] + NCc1cccc([C]=O)c1                      96.5
C-C   COCNC(=O)c1c[c]ccc1 + [CH2]N                     95.7
C-N   [CH2]OC + [NH]C(=O)c1cccc(CN)c1                  94.6
C-H   CO[CH]NC(=O)c1cccc(CN)c1 + hydrogen atom, [H]    94.4
C-O   methyl radical, [CH3] + NCc1cccc(C(=O)NC[O])c1   84.2
C-O   methoxy radical, C[O] + [CH2]NC(=O)c1cccc(CN)c1  81.8
C-H   COCNC(=O)c1cccc([CH]N)c1 + hydrogen atom, [H]    79.6
C-N   [CH2]c1cccc(C(=O)NCOC)c1 + amino radical, [NH2]  73.6

COCNC(=O)c1cccc(F)c1

bond  radicals formed                                 bond dissociation enthalpy (kcal/mol)
C-F   COCNC(=O)c1c[c]ccc1 + fluorine atom, [F]        126.3
C-H   COCNC(=O)c1cc[c]c(F)c1 + hydrogen atom, [H]     115.5
C-H   COCNC(=O)c1[c]c(F)ccc1 + hydrogen atom, [H]     113.5
C-H   COCNC(=O)c1c[c]cc(F)c1 + hydrogen atom, [H]     113.2
C-H   COCNC(=O)c1[c]ccc(F)c1 + hydrogen atom, [H]     111.7
N-H   COC[N]C(=O)c1cccc(F)c1 + hydrogen atom, [H]     107.5
C-C   COCN[C]=O + Fc1c[c]ccc1                         100.7
C-N   COC[NH] + O=[C]c1cccc(F)c1                      97.0
C-H   [CH2]OCNC(=O)c1cccc(F)c1 + hydrogen atom, [H]   97.0
C-N   [CH2]OC + [NH]C(=O)c1cccc(F)c1                  94.8
C-H   CO[CH]NC(=O)c1cccc(F)c1 + hydrogen atom, [H]    94.1
C-O   methyl radical, [CH3] + [O]CNC(=O)c1cccc(F)c1   84.6
C-O   methoxy radical, C[O] + [CH2]NC(=O)c1cccc(F)c1  82.2

COCNC(=O)c1cccc(NC(C)=O)c1

bond  radicals formed                                       bond dissociation enthalpy (kcal/mol)
C-H   COCNC(=O)c1cc[c]c(NC(C)=O)c1 + hydrogen atom, [H]     113.2
C-H   COCNC(=O)c1c[c]cc(NC(C)=O)c1 + hydrogen atom, [H]     113.0
C-H   COCNC(=O)c1[c]ccc(NC(C)=O)c1 + hydrogen atom, [H]     111.6
C-N   COCNC(=O)c1c[c]ccc1 + CC([NH])=O                      110.7
C-H   COCNC(=O)c1[c]c(NC(C)=O)ccc1 + hydrogen atom, [H]     110.1
N-H   COC[N]C(=O)c1cccc(NC(C)=O)c1 + hydrogen atom, [H]     107.8
C-C   COCN[C]=O + CC(=O)Nc1c[c]ccc1                         101.8
C-H   [CH2]C(=O)Nc1cccc(C(=O)NCOC)c1 + hydrogen atom, [H]   97.9
C-N   COC[NH] + CC(=O)Nc1cccc([C]=O)c1                      97.4
N-H   COCNC(=O)c1cccc([N]C(C)=O)c1 + hydrogen atom, [H]     97.0
C-H   [CH2]OCNC(=O)c1cccc(NC(C)=O)c1 + hydrogen atom, [H]   96.8
C-N   [CH2]OC + CC(=O)Nc1cccc(C([NH])=O)c1                  95.2
C-H   CO[CH]NC(=O)c1cccc(NC(C)=O)c1 + hydrogen atom, [H]    94.3
C-C   COCNC(=O)c1cccc(N[C]=O)c1 + methyl radical, [CH3]     88.6
C-O   methyl radical, [CH3] + CC(=O)Nc1cccc(C(=O)NC[O])c1   84.6
C-N   COCNC(=O)c1cccc([NH])c1 + acetyl radical, C[C]=O      83.9
C-O   methoxy radical, C[O] + [CH2]NC(=O)c1cccc(NC(C)=O)c1  82.0